## Conformers (computed, isolated molecules, atoms numbered as in the SMILES, hydrogens last, from a machine-learned potential, ±0.1 kcal/mol)

### NC[C@@H]1CCC[C@H](F)O1

| conformer | shape | relative energy (kcal/mol) |
| --- | --- | --- |
| 1 | H10-N1-C2-C3 -178°; N1-C2-C3-C4 -176°; C2 on C3 equatorial; F8 on C7 equatorial | 0.00 |
| 2 | H10-N1-C2-C3 -54°; N1-C2-C3-C4 180°; C2 on C3 equatorial; F8 on C7 equatorial | 0.21 |
| 3 | H10-N1-C2-C3 63°; N1-C2-C3-C4 59°; C2 on C3 equatorial; F8 on C7 equatorial | 0.49 |
| 4 | H10-N1-C2-C3 -64°; N1-C2-C3-C4 64°; C2 on C3 equatorial; F8 on C7 equatorial | 0.86 |
| 5 | H10-N1-C2-C3 166°; N1-C2-C3-C4 -66°; C2 on C3 equatorial; F8 on C7 equatorial | 1.42 |

### NC[C@@H]1CCC[C@H](N)O1

| conformer | shape | relative energy (kcal/mol) |
| --- | --- | --- |
| 1 | H10-N1-C2-C3 -60°; N1-C2-C3-C4 -176°; C6-C7-N8-H22 -61°; C2 on C3 equatorial; N8 on C7 equatorial | 0.00 |
| 2 | H10-N1-C2-C3 63°; N1-C2-C3-C4 180°; C6-C7-N8-H22 -179°; C2 on C3 equatorial; N8 on C7 equatorial | 0.10 |
| 3 | H10-N1-C2-C3 178°; N1-C2-C3-C4 60°; C6-C7-N8-H22 -59°; C2 on C3 equatorial; N8 on C7 equatorial | 0.60 |
| 4 | H10-N1-C2-C3 -165°; N1-C2-C3-C4 -62°; C6-C7-N8-H22 -178°; C2 on C3 equatorial; N8 on C7 equatorial | 1.36 |
| 5 | H10-N1-C2-C3 62°; N1-C2-C3-C4 -63°; C6-C7-N8-H22 -60°; C2 on C3 equatorial; N8 on C7 equatorial | 1.51 |

### NC[C@@H]1CCC[C@H](S)O1

| conformer | shape | relative energy (kcal/mol) |
| --- | --- | --- |
| 1 | H10-N1-C2-C3 -178°; N1-C2-C3-C4 -176°; C6-C7-S8-H22 -53°; C2 on C3 equatorial; S8 on C7 equatorial | 0.00 |
| 2 | H10-N1-C2-C3 -52°; N1-C2-C3-C4 -180°; C6-C7-S8-H22 -54°; C2 on C3 equatorial; S8 on C7 equatorial | 0.15 |
| 3 | H10-N1-C2-C3 64°; N1-C2-C3-C4 61°; C6-C7-S8-H22 -52°; C2 on C3 equatorial; S8 on C7 equatorial | 0.63 |
| 4 | H10-N1-C2-C3 -76°; N1-C2-C3-C4 -65°; C6-C7-S8-H22 -52°; C2 on C3 equatorial; S8 on C7 equatorial | 1.56 |
| 5 | H10-N1-C2-C3 -59°; N1-C2-C3-C4 -64°; C6-C7-S8-H22 -53°; C2 on C3 equatorial; S8 on C7 equatorial | 1.84 |